Computed geometry (isolated molecules, Å, at the energy minimum)

22
C8H12O2
H 1.812 2.359 2.133
H 2.785 0.154 1.568
H 2.672 1.881 -0.205
H 2.515 0.266 -0.905
H 1.087 1.280 -0.704
C 2.038 0.996 -0.252
C -3.301 -0.070 -1.276
H 0.760 -1.281 2.091
C 1.179 1.475 2.060
H 0.209 1.779 1.665
C 1.816 0.434 1.143
C -1.441 -1.444 -1.529
H -3.985 -0.914 -1.277
O -2.013 -0.473 -0.802
H 1.027 1.081 3.065
H -3.226 0.327 -2.285
H -3.637 0.696 -0.587
C 0.963 -0.812 1.134
O -1.950 -1.936 -2.507
H 0.384 -2.614 -1.589
C 0.424 -1.336 0.068
C -0.117 -1.850 -1.012
SMILES: COC(=O)C=C=CC(C)C

20
C6H8F3NO2
H -0.173 -2.707 0.160
C 0.687 -0.799 -1.527
C -1.203 2.917 -0.332
H -1.014 -1.642 1.266
H 1.977 -2.456 2.850
C -0.154 -1.709 0.598
H 0.085 1.745 -1.627
O 1.938 -0.739 1.328
F -1.913 2.783 0.798
H 1.618 -0.271 -1.306
F -2.052 3.384 -1.268
C -0.543 1.663 -0.754
H 0.910 -1.846 -1.720
C -0.737 0.518 -0.083
C 1.102 -1.591 1.442
F -0.315 3.904 -0.121
O 1.162 -2.585 2.348
H 0.237 -0.374 -2.424
N -0.253 -0.714 -0.430
H -1.359 0.522 0.802
SMILES: CN(/C=C/C(F)(F)F)CC(=O)O

31
C13H15F3
C 3.644 0.904 0.850
H -3.065 1.683 0.256
H -0.021 2.335 -1.699
C -0.035 -1.243 0.366
C 1.108 -1.882 0.856
C -2.224 1.097 0.628
C -1.177 0.934 -0.483
C -1.244 -2.082 0.224
H -2.613 0.150 0.991
C -1.790 0.263 -1.719
H -0.300 -3.820 -0.524
H -2.175 -0.732 -1.517
C 2.317 -1.221 1.016
C -0.777 2.349 -0.914
H 3.183 -1.738 1.399
C 2.379 0.119 0.684
H 1.032 -2.922 1.140
F 3.993 1.530 -0.283
H -1.046 0.180 -2.512
F 4.676 0.135 1.210
C 1.250 0.779 0.209
H 1.349 1.824 -0.039
H -1.791 1.626 1.478
H -2.125 -3.932 -0.258
H -2.198 -1.655 0.495
H -0.404 2.943 -0.079
H -2.614 0.875 -2.090
H -1.658 2.855 -1.307
F 3.518 1.857 1.786
C 0.025 0.136 0.039
C -1.218 -3.348 -0.203
SMILES: C=Cc1ccc(C(F)(F)F)cc1C(C)(C)C

23
C8H13NO
H -1.336 0.867 3.410
H -0.503 -1.740 -2.926
H 1.681 1.745 -2.682
C 0.187 0.256 -2.523
H -1.258 -1.189 1.465
H 1.597 -0.426 0.893
H -1.754 -0.509 -3.044
O 1.352 -0.332 1.818
C -0.701 -0.715 -3.245
C 0.093 0.313 1.855
H 1.228 -0.638 4.165
H 1.110 0.999 -4.275
C -0.384 0.369 3.273
H -0.125 -0.079 5.305
C 0.111 0.329 -1.069
N -0.905 -0.341 1.049
H 0.191 1.333 1.469
H -0.540 -0.655 -4.318
H 0.767 1.051 -0.596
C 1.040 1.043 -3.198
C -0.734 -0.411 -0.326
H -1.392 -1.124 -0.806
C 0.277 -0.147 4.305
SMILES: C=C[C@@H](O)N/C=C/C(=C)C

23
C9H11NO2
C 2.466 0.611 -1.240
H 1.258 1.562 0.226
C 2.688 -1.068 -3.252
H 2.783 -1.743 -4.064
C -2.196 0.089 -0.832
C 2.574 -0.299 -2.327
H -0.688 -1.458 3.313
O -0.013 1.581 2.294
C -0.167 -0.511 3.437
O 0.154 0.286 -0.988
H 3.352 1.128 -0.907
C -0.948 0.524 -0.128
H -3.168 -0.729 -2.497
H -0.982 -1.174 1.113
N -0.816 -0.182 1.118
C 1.315 0.873 -0.607
H -0.989 1.584 0.128
H -0.541 0.002 4.318
H -1.324 -0.568 -2.629
H -3.104 0.226 -0.258
H 0.893 -0.706 3.585
C -0.318 0.404 2.250
C -2.228 -0.434 -2.054
SMILES: C#C/C=C\O[C@@H](C=C)NC(C)=O